## Dissociation curves, calculated (isolated molecules, molecules kept rigid in the shapes that they have in contact, zero with the same shapes far apart, ±0.4 kJ/mol)

### N and CC(=O)O, N···H

distance (Å)  energy (kJ/mol)
1.38          -16
1.58          -44
1.78          -49
1.98          -46
2.18          -40
2.48          -30
2.78          -21
3.28          -12
3.78          -7
4.78          -3
5.78          -1
7.78          0

### CC[C@@H](Br)CO and C1CCOC1, H···O

distance (Å)  energy (kJ/mol)
1.41          -10
1.61          -34
1.81          -39
2.01          -36
2.21          -31
2.51          -23
2.81          -17
3.31          -10
3.81          -6
4.81          -2
5.81          -1
7.81          0